**Electron affinities of radicals, calculated (isolated molecules, 298.15 K, ±0.5 kcal/mol)**

radical: anion | electron affinity (kcal/mol)
- CC([O])CCN(C)C: CC([O-])CCN(C)C | 46.0
- CC(O)CC[S]: CC(O)CC[S-] | 57.6
- CC([O])CCS(C)(=O)=O: CC([O-])CCS(C)(=O)=O | 61.9
- CC(O)C[CH]S(C)(=O)=O: CC(O)C[CH-]S(C)(=O)=O | 52.6
- [CH2]S(=O)(=O)CCC(C)O: [CH2-]S(=O)(=O)CCC(C)O | 58.5
- CC([S])CCBr: CC([S-])CCBr | 56.0
- CC([S])CCC(=O)O: CC([S-])CCC(=O)O | 53.5
- CC(S)C[CH]C(=O)O: CC(S)C[CH-]C(=O)O | 47.1
- CC(S)CCC([O])=O: CC(S)CCC(=O)[O-] | 84.8
- CC([S])CCC(F)(F)F: CC([S-])CCC(F)(F)F | 57.2